Deprotonation enthalpies, computed (isolated molecules, 298.15 K, machine-learned potential, ±0.5 kcal/mol)

Nc1ccncc1Cl:

| ion formed | atom | deprotonation enthalpy (kcal/mol) |
| --- | --- | --- |
| [NH-]c1ccncc1Cl | N | 350.7 |

N#CCC=C(CF)C1CC1:

| ion formed | atom | deprotonation enthalpy (kcal/mol) |
| --- | --- | --- |
| N#C[CH-]C=C(CF)C1CC1 | C | 346.6 |